# Vibrations, calculated (isolated molecules, harmonic)

## COc1ccc([C@@H]2C(=O)NC(=O)[C@H]2Br)cc1, C11H10BrNO3

Frequencies (harmonic, cm-1): 12, 30, 51, 95, 98, 136, 148, 176, 197, 214, 262, 320, 370, 406, 422, 437, 521, 530, 573, 594, 624, 640, 662, 678, 705, 736, 795, 817, 826, 845, 882, 889, 941, 955, 975, 1030, 1054, 1081, 1134, 1177, 1183, 1199, 1201, 1213, 1220, 1226, 1272, 1296, 1303, 1340, 1353, 1367, 1374, 1458, 1480, 1508, 1517, 1556, 1630, 1665, 1810, 1851, 3024, 3094, 3119, 3159, 3162, 3166, 3184, 3210, 3224, 3621
Zero-point energy: 515 kJ/mol
Entropy at 298.15 K (vibrations below 60 cm^-1 counted as 60): 510.9 J/(mol K)
Rotational constants (GHz): 0.811, 0.196, 0.185

## C=CCCNC(=O)CB(O)O, C6H12BNO3

Frequencies (harmonic, cm-1): 4, 40, 66, 88, 89, 139, 185, 273, 288, 330, 375, 432, 434, 442, 501, 528, 604, 643, 664, 742, 811, 823, 858, 884, 899, 946, 958, 1006, 1024, 1037, 1048, 1109, 1142, 1158, 1162, 1206, 1259, 1266, 1320, 1333, 1356, 1398, 1399, 1446, 1458, 1463, 1488, 1515, 1573, 1692, 1702, 3034, 3035, 3043, 3095, 3106, 3133, 3138, 3146, 3236, 3600, 3631, 3852
Zero-point energy: 500 kJ/mol
Entropy at 298.15 K (vibrations below 60 cm^-1 counted as 60): 461.5 J/(mol K)
Rotational constants (GHz): 1.962, 0.484, 0.420